## Computed geometry (isolated molecules, Å, at the energy minimum)

### FC(F)COCc1cccs1, C7H8F2OS

Rotational constants (GHz): 2.065, 0.433, 0.419

19
FC(F)COCc1cccs1
F -0.329 3.110 2.176
C -1.272 2.309 1.614
F -2.231 2.101 2.548
C -0.627 1.008 1.222
O -1.586 0.275 0.501
C -1.143 -1.030 0.169
C 0.041 -1.037 -0.744
C 1.280 -1.567 -0.508
C 2.179 -1.383 -1.595
C 1.602 -0.707 -2.631
S -0.028 -0.301 -2.296
H -1.723 2.832 0.773
H 0.258 1.223 0.617
H -0.317 0.481 2.131
H -0.882 -1.585 1.077
H -2.003 -1.510 -0.293
H 1.534 -2.069 0.414
H 3.200 -1.728 -1.603
H 2.047 -0.421 -3.569

### C[P@@](CS(C)(=O)=O)n1nnc(/N=C(\Cl)c2ncco2)n1, C8H10ClN6O3PS

Rotational constants (GHz): 0.627, 0.100, 0.097

30
C[P@@](CS(C)(=O)=O)n1nnc(/N=C(\Cl)c2ncco2)n1
C 1.202 -1.676 -2.769
P -0.496 -1.744 -2.123
C -0.188 -2.605 -0.513
S -0.317 -4.364 -0.712
C -2.049 -4.641 -0.901
O 0.324 -4.687 -1.958
O 0.111 -4.992 0.500
N -0.582 -0.126 -1.433
N -1.647 0.649 -1.623
N -1.444 1.744 -0.947
C -0.233 1.586 -0.352
N 0.385 2.568 0.408
C -0.125 2.949 1.499
Cl -1.534 2.274 2.237
C 0.492 4.031 2.267
N 0.118 4.498 3.416
C 1.031 5.502 3.682
C 1.912 5.576 2.656
O 1.577 4.633 1.737
N 0.342 0.433 -0.641
H 1.890 -1.249 -2.043
H 1.490 -2.700 -3.005
H 1.210 -1.084 -3.683
H -0.915 -2.288 0.235
H 0.817 -2.422 -0.129
H -2.555 -4.363 0.019
H -2.153 -5.708 -1.083
H -2.416 -4.072 -1.751
H 0.987 6.089 4.580
H 2.764 6.188 2.432

### CC(=O)N(CN1CC[C@@H]2[C@@H](NN)N[C@@H](F)SC[C@@H]21)B(O)O, C10H21BFN5O3S

Rotational constants (GHz): 0.500, 0.162, 0.144

42
CC(=O)N(CN1CC[C@@H]2[C@@H](NN)N[C@@H](F)SC[C@@H]21)B(O)O
C -0.284 -2.517 2.151
C -1.765 -2.298 2.021
O -2.537 -3.249 2.063
N -2.224 -1.001 1.876
C -1.269 0.089 1.743
N -0.682 0.130 0.414
C -1.673 0.332 -0.642
C -0.808 0.614 -1.863
C 0.471 1.281 -1.300
C 1.722 0.582 -1.848
N 1.748 0.830 -3.285
N 2.697 0.043 -3.993
N 2.984 1.061 -1.319
C 3.585 0.328 -0.256
F 4.585 1.136 0.238
S 2.485 -0.198 1.094
C 1.431 1.265 1.157
C 0.227 1.260 0.225
B -3.661 -0.716 1.827
O -4.597 -1.683 1.893
O -4.021 0.597 1.708
H -0.108 -3.587 2.158
H 0.257 -2.043 1.335
H 0.078 -2.092 3.088
H -0.472 -0.034 2.473
H -1.802 1.018 1.972
H -2.302 -0.548 -0.761
H -2.320 1.190 -0.409
H -1.322 1.233 -2.595
H -0.549 -0.331 -2.343
H 0.547 2.320 -1.629
H 1.669 -0.494 -1.623
H 0.845 0.635 -3.692
H 2.734 -0.899 -3.605
H 3.601 0.461 -3.818
H 2.975 2.051 -1.113
H 4.045 -0.592 -0.617
H 2.047 2.144 0.966
H 1.102 1.354 2.191
H -0.319 2.195 0.459
H -4.143 -2.543 1.967
H -4.976 0.677 1.693

### CC(=O)N(CN1CC[C@@H]2[C@@H](NN)N[C@@H](F)SC[C@H]21)B(O)O, C10H21BFN5O3S

Rotational constants (GHz): 0.448, 0.188, 0.164

42
CC(=O)N(CN1CC[C@@H]2[C@@H](NN)N[C@@H](F)SC[C@H]21)B(O)O
C 1.788 1.659 2.419
C 1.780 0.165 2.616
O 2.852 -0.424 2.713
N 0.577 -0.504 2.727
C -0.715 0.151 2.438
N -1.238 -0.034 1.104
C -1.403 -1.424 0.685
C -1.812 -1.294 -0.773
C -1.049 -0.046 -1.257
C 0.042 -0.372 -2.261
N -0.604 -0.787 -3.498
N 0.380 -1.032 -4.507
N 1.015 0.711 -2.404
C 0.613 2.055 -2.541
F -0.537 2.183 -3.355
S 0.399 3.036 -1.035
C -0.763 2.113 -0.002
C -0.504 0.616 0.020
B 0.560 -1.885 3.229
O -0.668 -2.403 3.537
O 1.676 -2.617 3.411
H 2.811 1.990 2.565
H 1.481 1.931 1.411
H 1.138 2.165 3.131
H -1.438 -0.262 3.135
H -0.627 1.215 2.632
H -2.136 -1.926 1.312
H -0.457 -1.980 0.757
H -2.885 -1.130 -0.846
H -1.563 -2.172 -1.363
H -1.743 0.645 -1.739
H 0.620 -1.231 -1.913
H -1.227 -0.045 -3.796
H 0.059 -1.813 -5.062
H 0.461 -0.233 -5.126
H 1.685 0.454 -3.115
H 1.406 2.603 -3.049
H -1.789 2.299 -0.315
H -0.631 2.563 0.982
H 0.576 0.421 0.089
H -0.573 -3.296 3.874
H 2.443 -2.067 3.168

### CC(=O)N(CN1CC[C@@H]2[C@@H](NN)N[C@H](F)SC[C@H]21)B(O)O, C10H21BFN5O3S

Rotational constants (GHz): 0.535, 0.146, 0.123

42
CC(=O)N(CN1CC[C@@H]2[C@@H](NN)N[C@H](F)SC[C@H]21)B(O)O
C -3.268 4.118 -0.929
C -1.981 3.343 -0.848
O -0.969 3.855 -0.406
N -1.992 2.018 -1.281
C -0.715 1.317 -1.231
N -0.749 0.197 -0.287
C -0.863 0.630 1.126
C 0.489 0.333 1.749
C 0.936 -0.919 0.999
C 2.435 -1.181 1.149
N 2.672 -1.660 2.492
N 4.078 -1.720 2.726
N 3.034 -2.047 0.130
C 2.309 -3.167 -0.318
F 3.175 -4.214 -0.574
S 1.407 -2.920 -1.881
C 0.071 -1.885 -1.241
C 0.461 -0.649 -0.435
B -3.143 1.230 -1.721
O -3.070 -0.124 -1.668
O -4.266 1.835 -2.198
H -3.081 5.100 -0.509
H -3.600 4.203 -1.960
H -4.062 3.618 -0.380
H 0.054 2.047 -0.977
H -0.499 0.897 -2.215
H -1.136 1.682 1.176
H -1.650 0.051 1.613
H 1.188 1.146 1.540
H 0.452 0.190 2.826
H 0.377 -1.779 1.390
H 2.967 -0.234 1.066
H 2.248 -2.580 2.587
H 4.489 -2.510 2.240
H 4.218 -1.831 3.719
H 3.433 -1.530 -0.639
H 1.613 -3.498 0.455
H -0.469 -1.576 -2.137
H -0.614 -2.493 -0.646
H 1.243 -0.095 -0.973
H -2.292 -0.374 -1.124
H -4.929 1.175 -2.407

### O/N=C\c1ccccc1O, C7H7NO2

Rotational constants (GHz): 2.702, 1.071, 0.807

17
O/N=C\c1ccccc1O
O 1.896 -1.508 1.576
N 2.036 -1.963 0.246
C 1.216 -1.389 -0.552
C 0.185 -0.361 -0.349
C -0.967 -0.491 -1.141
C -1.992 0.434 -1.096
C -1.865 1.544 -0.262
C -0.731 1.707 0.513
C 0.300 0.766 0.482
O 1.394 1.048 1.222
H 2.565 -2.018 2.039
H 1.297 -1.790 -1.556
H -1.043 -1.347 -1.799
H -2.872 0.302 -1.707
H -2.649 2.286 -0.222
H -0.608 2.566 1.157
H 1.838 0.216 1.449